Isomers (computed, isolated molecules, 298.15 K)

**C19H28N4O (±4 kJ/mol)**

isomer,ΔH relative to the lowest isomer listed (kJ/mol)
CC(=O)Cc1ncc(CN)nc1C#C[C@@H]1CC[C@@H](C(C)C)CNC1,218
C[C@@H](c1ccnc(CNCCO)c1)[C@@H]1CCCc2nc[nH]c2CC1,34
O=C(N[C@@H]1CCC[C@@H]2CCNC[C@H]21)c1cc2c(nn1)CCCCC2,0

**C4H3NO2 (±0.7 kJ/mol)**

isomer,ΔH relative to the lowest isomer listed (kJ/mol)
C#C/C=C\[N+](=O)[O-],12
C#C/C=C/[N+](=O)[O-],0

**C11H15N (±0.9 kJ/mol)**

isomer,ΔH relative to the lowest isomer listed (kJ/mol)
CC(C)(C)[C@H]1C=C[C@H](C#N)C=C1,1
CC(C)(C)[C@H]1C=C[C@@H](C#N)C=C1,0

**C7H8O3 (±1.9 kJ/mol)**

isomer,ΔH relative to the lowest isomer listed (kJ/mol)
CC#C[C@@H]1O[C@H]1C(=O)OC,297
C#CCC(=O)/C=C/C(O)O,264
C#C[C@@H](C=O)CC(=O)OC,209
C=CCC(=C=O)CC(=O)O,125
O=Cc1ccc(CCO)o1,118
C=C/C=C/C(=O)CC(=O)O,75
C[C@@H](C(=O)O)c1ccco1,31
O=C1C=CC[C@@H](C(=O)O)C1,0

**C5H8BF3O (±1.9 kJ/mol)**

isomer,ΔH relative to the lowest isomer listed (kJ/mol)
C=C(C)BCOC(F)(F)F,120
FC(F)(F)OBCC1CC1,0

**C4H12OP2S (±0.8 kJ/mol)**

isomer,ΔH relative to the lowest isomer listed (kJ/mol)
CP(C)C[P@@H][S@](C)=O,5
CP(C)C[P@@H][S@@](C)=O,0

**C6H9ClO2 (±0.8 kJ/mol)**

isomer,ΔH relative to the lowest isomer listed (kJ/mol)
O=C[C@@H]1CCC[C@H](Cl)O1,6
O=C[C@@H]1CCC[C@@H](Cl)O1,0

**C10H12BrNO (±2 kJ/mol)**

isomer,ΔH relative to the lowest isomer listed (kJ/mol)
Br[C@@H]1CN(c2ccccc2)CCO1,120
CN(C)c1cccc(C(=O)CBr)c1,110
N=C(CBr)OCCc1ccccc1,88
O=C(CCc1ccccc1)NCBr,11
CCc1cccc(NC(=O)CBr)c1,9
CC(=O)Nc1cccc(CCBr)c1,0